Heats of reaction, computed (isolated molecules, 298.15 K, ±3 kJ/mol):

{"reaction": "O=C[SiH2]CCC(=O)O + NO (hydroxylamine) -> O=C(O)CC[SiH2]C=NO + O (water)", "type": "oxime formation", "heat_of_reaction_kj_per_mol": -83, "gibbs_energy_of_reaction_kj_per_mol": -80}
{"reaction": "O=C[SiH2]Cc1ccc(F)cc1 + C#N (hydrogen cyanide) -> N#CC(O)[SiH2]Cc1ccc(F)cc1", "type": "addition of hydrogen cyanide to the carbonyl group", "heat_of_reaction_kj_per_mol": -86, "gibbs_energy_of_reaction_kj_per_mol": -36}
{"reaction": "O=[N+]([O-])C[SiH2]c1ccco1 + O[N+](=O)[O-] (nitric acid) -> O=[N+]([O-])C[SiH2]c1cc([N+](=O)[O-])co1 + O (water)", "type": "nitration of the aromatic ring with nitric acid", "heat_of_reaction_kj_per_mol": -108, "gibbs_energy_of_reaction_kj_per_mol": -102}